## Computed enthalpies of isomers (gas phase, 298.15 K)

### C10H10ClNO3 (±1 kJ/mol)

isomer: relative enthalpy (kJ/mol)
O=[N+]([O-])c1ccc(/C=C/OCCCl)cc1: 0
O=[N+]([O-])c1ccc(/C=C\OCCCl)cc1: 1

### C12H19N5O3S (±1.3 kJ/mol)

C[C@@](CNC(=O)N[C@H]1CCCNC1)(c1cnsc1)[N+](=O)[O-]: 0
C[C@@](CNC(=O)N[C@@H]1CCCNC1)(c1cnsc1)[N+](=O)[O-]: 5

### C16H16O2S3 (±4 kJ/mol)

O=C(OC1S[C@@H]2CCCC[C@H]2S1)c1ccc2ccsc2c1: 0
O=C(c1cccc2occc12)[C@@H]1SC[C@@H]2CSCC[C@H]2S1: 90

### C10H17FN6O3S2 (±1.3 kJ/mol)

CN(c1c[nH]nn1)[C@@H]1CNC[C@H]2[C@@H]1O[C@H](S(N)(=O)=O)S[C@@H]2F: 0
CN(c1c[nH]nn1)[C@@H]1CNC[C@@H]2[C@@H]1O[C@@H](S(N)(=O)=O)S[C@@H]2F: 8
CN(c1c[nH]nn1)[C@@H]1CNC[C@H]2[C@@H]1O[C@@H](S(N)(=O)=O)S[C@@H]2F: 15
CN(c1c[nH]nn1)[C@@H]1CNC[C@@H]2[C@H]1O[C@H](S(N)(=O)=O)S[C@@H]2F: 29